**Calculated conformers of CP(C)C1CC[C@@H]2NCN[C@H]2CC1 (gas phase, atoms numbered as in the SMILES, hydrogens last, ±0.1 kcal/mol)**

conformer	shape	energy above the lowest (kcal/mol)
1	C1-P2-C4-C5 -172°	0.00
2	C1-P2-C4-C5 66°	0.21
3	C1-P2-C4-C5 -166°	0.54
4	C1-P2-C4-C5 177°	0.88
5	C1-P2-C4-C5 -60°	1.39